# Conformers, computed (isolated molecules, atoms numbered as in the SMILES, hydrogens last, ±0.1 kcal/mol)

## CCO[C@H](C)[C@@H]1CCOc2[nH]cc(C)c21

conformer: shape | ΔE (kcal/mol)
- 1: C1-C2-O3-C4 179°; C2-O3-C4-C5 -81°; O3-C4-C6-C7 -64° | 0.00
- 2: C1-C2-O3-C4 179°; C2-O3-C4-C5 -140°; O3-C4-C6-C7 55° | 0.17
- 3: C1-C2-O3-C4 -83°; C2-O3-C4-C5 -84°; O3-C4-C6-C7 -64° | 0.79
- 4: C1-C2-O3-C4 80°; C2-O3-C4-C5 -137°; O3-C4-C6-C7 55° | 0.93
- 5: C1-C2-O3-C4 178°; C2-O3-C4-C5 -157°; O3-C4-C6-C7 -160° | 1.47

## CCO[C@H](C)[C@H]1CN[C@H](O)O[C@@H]1N(C)C

- 1: C1-C2-O3-C4 -83°; C2-O3-C4-C5 -88°; O3-C4-C6-C7 56°; N8-C9-O10-H30 -52°; O11-C12-N13-C14 65°; C4 on C6 equatorial; O10 on C9 equatorial; N13 on C12 equatorial | 0.00
- 2: C1-C2-O3-C4 -180°; C2-O3-C4-C5 -96°; O3-C4-C6-C7 156°; N8-C9-O10-H30 -54°; O11-C12-N13-C14 66°; C4 on C6 equatorial; O10 on C9 equatorial; N13 on C12 equatorial | 0.28
- 3: C1-C2-O3-C4 -83°; C2-O3-C4-C5 -83°; O3-C4-C6-C7 -73°; N8-C9-O10-H30 -53°; O11-C12-N13-C14 -57°; C4 on C6 equatorial; O10 on C9 equatorial; N13 on C12 equatorial | 1.10
- 4: C1-C2-O3-C4 116°; C2-O3-C4-C5 -69°; O3-C4-C6-C7 -72°; N8-C9-O10-H30 -54°; O11-C12-N13-C14 70°; C4 on C6 equatorial; O10 on C9 equatorial; N13 on C12 equatorial | 1.64

## CCO[C@H](C)[C@H]1CN[C@@H](O)O[C@H]1N(C)C

- 1: C1-C2-O3-C4 -171°; C2-O3-C4-C5 -70°; O3-C4-C6-C7 62°; N8-C9-O10-H30 51°; O11-C12-N13-C14 -176°; C4 on C6 axial; O10 on C9 equatorial; N13 on C12 equatorial | 0.00
- 2: C1-C2-O3-C4 -174°; C2-O3-C4-C5 -74°; O3-C4-C6-C7 -162°; N8-C9-O10-H30 82°; O11-C12-N13-C14 -66°; C4 on C6 equatorial; O10 on C9 axial; N13 on C12 axial; hydrogen bond O10-H···N13 1.90 Å | 1.18
- 3: C1-C2-O3-C4 129°; C2-O3-C4-C5 -74°; O3-C4-C6-C7 60°; N8-C9-O10-H30 51°; O11-C12-N13-C14 -55°; C4 on C6 axial; O10 on C9 equatorial; N13 on C12 equatorial | 1.59
- 4: C1-C2-O3-C4 178°; C2-O3-C4-C5 -95°; O3-C4-C6-C7 153°; N8-C9-O10-H30 -178°; O11-C12-N13-C14 -176°; C4 on C6 axial; O10 on C9 equatorial; N13 on C12 equatorial | 1.90
- 5: C1-C2-O3-C4 -60°; C2-O3-C4-C5 -56°; O3-C4-C6-C7 -162°; N8-C9-O10-H30 82°; O11-C12-N13-C14 -65°; C4 on C6 equatorial; O10 on C9 axial; N13 on C12 axial; hydrogen bond O10-H···N13 1.91 Å | 2.82

## CCO[C@H](C)[C@H]1CN[C@@H](O)O[C@@H]1N(C)C

- 1: C1-C2-O3-C4 -178°; C2-O3-C4-C5 -151°; O3-C4-C6-C7 62°; N8-C9-O10-H30 -39°; O11-C12-N13-C14 65°; C4 on C6 equatorial; O10 on C9 axial; N13 on C12 equatorial | 0.00
- 2: C1-C2-O3-C4 179°; C2-O3-C4-C5 -96°; O3-C4-C6-C7 156°; N8-C9-O10-H30 173°; O11-C12-N13-C14 67°; C4 on C6 equatorial; O10 on C9 axial; N13 on C12 equatorial | 1.71
- 3: C1-C2-O3-C4 -84°; C2-O3-C4-C5 -85°; O3-C4-C6-C7 -75°; N8-C9-O10-H30 178°; O11-C12-N13-C14 -57°; C4 on C6 equatorial; O10 on C9 axial; N13 on C12 equatorial | 2.57
- 4: C1-C2-O3-C4 71°; C2-O3-C4-C5 -109°; O3-C4-C6-C7 154°; N8-C9-O10-H30 180°; O11-C12-N13-C14 66°; C4 on C6 equatorial; O10 on C9 axial; N13 on C12 equatorial | 2.85
- 5: C1-C2-O3-C4 116°; C2-O3-C4-C5 -70°; O3-C4-C6-C7 -73°; N8-C9-O10-H30 178°; O11-C12-N13-C14 70°; C4 on C6 equatorial; O10 on C9 axial; N13 on C12 equatorial | 3.20